Computed enthalpies of isomers (gas phase, 298.15 K):

**C9H7F3N2O (±0.2 kcal/mol)**

{"isomer": "O=C(CC(F)(F)F)/N=C/c1ccncc1", "enthalpy_above_the_lowest_of_these_kcal_per_mol": 0.0}
{"isomer": "O=C(CC(F)(F)F)/N=C\\c1ccncc1", "enthalpy_above_the_lowest_of_these_kcal_per_mol": 3.3}

**C17H23NO2S (±0.9 kcal/mol)**

{"isomer": "O=S(=O)(c1ccc2c(c1)CCC2)[C@@]12CCC[C@@H]1CNCC2", "enthalpy_above_the_lowest_of_these_kcal_per_mol": 0.0}
{"isomer": "CC(=O)C[C@@]1(C(=O)Nc2ccccc2C(C)(C)C)C[C@H]1S", "enthalpy_above_the_lowest_of_these_kcal_per_mol": 2.3}
{"isomer": "O=C(c1cnoc1C[C@@H]1CCC[C@@H]2CCCC[C@H]21)[C@@H]1CS1", "enthalpy_above_the_lowest_of_these_kcal_per_mol": 28.2}